# Vibrations of NC[C@H]1O[C@@H]1c1ccc([N+](=O)[O-])cc1, C9H10N2O3 (computed, gas phase, harmonic)

Frequencies (harmonic, cm-1): 40, 53, 61, 81, 158, 170, 204, 238, 263, 309, 350, 383, 418, 481, 523, 531, 607, 636, 681, 704, 763, 793, 839, 854, 864, 873, 889, 901, 960, 987, 1002, 1017, 1034, 1110, 1120, 1130, 1134, 1142, 1193, 1204, 1238, 1273, 1314, 1323, 1343, 1371, 1387, 1433, 1441, 1496, 1510, 1539, 1586, 1652, 1654, 1656, 2987, 3072, 3122, 3166, 3188, 3205, 3236, 3237, 3515, 3605
Zero-point energy: 117.6 kcal/mol
Entropy at 298.15 K (vibrations below 60 cm^-1 counted as 60): 467.1 J/(mol K)
Rotational constants (GHz): 2.587, 0.274, 0.257